## Calculated enthalpies of homolysis of Cc1cccc(OCN(C)C)c1 (isolated molecules, 298.15 K, from a machine-learned potential, ±0.5 kcal/mol)

{"bond": "C-H", "radicals_formed": "Cc1[c]ccc(OCN(C)C)c1 + hydrogen atom ([H])", "enthalpy_of_homolysis_kcal_per_mol": 113.5}
{"bond": "C-H", "radicals_formed": "Cc1cc[c]c(OCN(C)C)c1 + hydrogen atom ([H])", "enthalpy_of_homolysis_kcal_per_mol": 112.5}
{"bond": "C-H", "radicals_formed": "Cc1c[c]cc(OCN(C)C)c1 + hydrogen atom ([H])", "enthalpy_of_homolysis_kcal_per_mol": 112.2}
{"bond": "C-H", "radicals_formed": "Cc1[c]c(OCN(C)C)ccc1 + hydrogen atom ([H])", "enthalpy_of_homolysis_kcal_per_mol": 112.1}
{"bond": "C-C", "radicals_formed": "methyl radical ([CH3]) + CN(C)COc1c[c]ccc1", "enthalpy_of_homolysis_kcal_per_mol": 102.9}
{"bond": "C-O", "radicals_formed": "Cc1c[c]ccc1 + CN(C)C[O]", "enthalpy_of_homolysis_kcal_per_mol": 101.2}
{"bond": "C-H", "radicals_formed": "Cc1cccc(O[CH]N(C)C)c1 + hydrogen atom ([H])", "enthalpy_of_homolysis_kcal_per_mol": 94.0}
{"bond": "C-H", "radicals_formed": "[CH2]N(C)COc1cccc(C)c1 + hydrogen atom ([H])", "enthalpy_of_homolysis_kcal_per_mol": 94.0}
{"bond": "C-H", "radicals_formed": "[CH2]c1cccc(OCN(C)C)c1 + hydrogen atom ([H])", "enthalpy_of_homolysis_kcal_per_mol": 89.4}
{"bond": "C-N", "radicals_formed": "[CH2]Oc1cccc(C)c1 + C[N]C", "enthalpy_of_homolysis_kcal_per_mol": 81.8}
{"bond": "C-N", "radicals_formed": "C[N]COc1cccc(C)c1 + methyl radical ([CH3])", "enthalpy_of_homolysis_kcal_per_mol": 81.3}
{"bond": "C-O", "radicals_formed": "Cc1cccc([O])c1 + [CH2]N(C)C", "enthalpy_of_homolysis_kcal_per_mol": 62.3}